Conformers of C=CC[C@H](Cl)CC[SiH3], computed (isolated molecules, atoms numbered as in the SMILES, hydrogens last, ±0.004 eV)

| conformer | shape | ΔE (eV) |
| --- | --- | --- |
| 1 | C1-C2-C3-C4 -120°; C2-C3-C4-Cl5 -172°; C3-C4-C6-C7 -176°; C4-C6-C7-Si8 177° | 0.000 |
| 2 | C1-C2-C3-C4 -120°; C2-C3-C4-Cl5 -176°; C3-C4-C6-C7 57°; C4-C6-C7-Si8 177° | 0.005 |
| 3 | C1-C2-C3-C4 -121°; C2-C3-C4-Cl5 -170°; C3-C4-C6-C7 -177°; C4-C6-C7-Si8 63° | 0.019 |
| 4 | C1-C2-C3-C4 -117°; C2-C3-C4-Cl5 -63°; C3-C4-C6-C7 -178°; C4-C6-C7-Si8 64° | 0.020 |
| 5 | C1-C2-C3-C4 -117°; C2-C3-C4-Cl5 -67°; C3-C4-C6-C7 57°; C4-C6-C7-Si8 178° | 0.021 |